## Enthalpies of homolysis, computed (gas phase, 298.15 K, some bonds left out, ±1.9 kJ/mol)

### Sc1nc(Cl)co1

bond  radicals formed                        enthalpy of homolysis (kJ/mol)
C-H   Sc1nc(Cl)[c]o1 + [H] (hydrogen atom)   517.1
C-Cl  Sc1n[c]co1 + [Cl] (chlorine atom)      419.0
C-S   [SH] (sulfanyl radical) + Clc1co[c]n1  394.6
S-H   [S]c1nc(Cl)co1 + [H] (hydrogen atom)   334.1

### Cc1csc(N)n1

bond  radicals formed                        enthalpy of homolysis (kJ/mol)
C-H   Cc1[c]sc(N)n1 + [H] (hydrogen atom)    496.2
C-C   [CH3] (methyl radical) + Nc1n[c]cs1    446.8
C-N   Cc1cs[c]n1 + [NH2] (amino radical)     440.9
C-H   [CH2]c1csc(N)n1 + [H] (hydrogen atom)  373.5
N-H   Cc1csc([NH])n1 + [H] (hydrogen atom)   363.4

### OCN1CCN(F)CC1

bond  radicals formed                             enthalpy of homolysis (kJ/mol)
O-H   [O]CN1CCN(F)CC1 + [H] (hydrogen atom)       440.1
C-H   O[CH]N1CCN(F)CC1 + [H] (hydrogen atom)      398.7
C-H   OCN1[CH]CN(F)CC1 + [H] (hydrogen atom)      390.6
C-O   [OH] (hydroxyl radical) + [CH2]N1CCN(F)CC1  379.8
C-N   [CH2]O + FN1CC[N]CC1                        344.2
F-N   OCN1CC[N]CC1 + [F] (fluorine atom)          301.7

### C=Cc1cccnc1F

bond  radicals formed                        enthalpy of homolysis (kJ/mol)
C-F   C=Cc1[c]nccc1 + [F] (fluorine atom)    522.7
C-C   [CH]=C (vinyl radical) + Fc1[c]cccn1   492.5
C-H   C=Cc1c[c]cnc1F + [H] (hydrogen atom)   479.1
C-H   C=Cc1[c]ccnc1F + [H] (hydrogen atom)   470.5
C-H   [CH]=Cc1cccnc1F + [H] (hydrogen atom)  464.5
C-H   C=Cc1cc[c]nc1F + [H] (hydrogen atom)   456.2
C-H   C=[C]c1cccnc1F + [H] (hydrogen atom)   433.4

### CC#CC(=O)C1CO1

bond  radicals formed                           enthalpy of homolysis (kJ/mol)
C-C   [CH3] (methyl radical) + [C]#CC(=O)C1CO1  530.8
C-C   [C]#CC + O=[C]C1CO1                       491.8
C-H   CC#CC(=O)C1[CH]O1 + [H] (hydrogen atom)   434.8
C-H   CC#CC(=O)[C]1CO1 + [H] (hydrogen atom)    409.7
C-H   [CH2]C#CC(=O)C1CO1 + [H] (hydrogen atom)  377.5
C-C   CC#C[C]=O + [CH]1CO1                      365.5

### C[SiH2]P(C)C

bond  radicals formed                         enthalpy of homolysis (kJ/mol)
C-H   [CH2][SiH2]P(C)C + [H] (hydrogen atom)  421.5
C-H   [CH2]P(C)[SiH2]C + [H] (hydrogen atom)  399.6
Si-H  C[SiH]P(C)C + [H] (hydrogen atom)       382.4
C-Si  [CH3] (methyl radical) + CP(C)[SiH2]    359.0
C-P   C[SiH2][P]C + [CH3] (methyl radical)    301.7
P-Si  C[SiH2] + C[P]C                         294.6